## Bonds broken and formed, computed (gas phase, 298.15 K, bond dissociation enthalpies in kcal/mol, ±0.5 kcal/mol)

NCNCS + O → OCNCS + N: ΔH 1.1 kcal/mol
  broken: C-N in NCNCS 80.8, O-H in O 118.6
  formed: C-O in OCNCS 91.1, N-H in N 107.2

O=C(O)Cc1ccnc(C(F)(F)F)n1 + F → O=C(O)CF + FC(F)(F)c1ncccn1: ΔH 20.1 kcal/mol
  broken: C-C in O=C(O)Cc1ccnc(C(F)(F)F)n1 95.6, F-H in F 136.3
  formed: C-F in O=C(O)CF 104.0, C-H in FC(F)(F)c1ncccn1 107.8

O=CCC=NCCl + C → CCl + CN=CCC=O: ΔH 3.6 kcal/mol
  broken: Cl-C in O=CCC=NCCl 71.7, C-H in C 104.7
  formed: Cl-C in CCl 83.6, C-H in CN=CCC=O 89.2